# Heats of reaction (computed, gas phase, 298.15 K, from a machine-learned potential, ±0.6 kcal/mol)

reaction                                                           reaction enthalpy (kcal/mol)  Gibbs energy of reaction (kcal/mol)  log10 K
C#Cc1cnsc1 + C = C#C + Cc1cnsc1                                    7.4                           6.7                                  -4.9
C#Cc1cnsc1 + O[N+](=O)[O-] = C#Cc1csnc1[N+](=O)[O-] + O            -22.0                         -20.7                                15.2
C#Cc1cnsc1 + ClCl = C#Cc1csnc1Cl + Cl                              -28.1                         -27.6                                20.2
C#Cc1cnsc1 + O[N+](=O)[O-] = C#Cc1cnsc1[N+](=O)[O-] + O            -20.6                         -19.4                                14.2
NCCC=CCCO + Cl = NCCCC(Cl)CCO                                      -14.6                         -4.4                                 3.2
NCCC=CCCO + Br = NCCC(Br)CCCO                                      -16.5                         -6.4                                 4.7
NCCC=CCCO + Br = NCCCC(Br)CCO                                      -16.9                         -6.1                                 4.5
NCCC=CCCO + O = NCCCC(O)CCO                                        -10.4                         0.7                                  -0.5
c1cc2c(nn1)CCS2 + O[N+](=O)[O-] = O=[N+]([O-])c1cnnc2c1SCC2 + O    -27.2                         -25.8                                18.9
c1cc2c(nn1)CCS2 + O[N+](=O)[O-] = O=[N+]([O-])c1cc2c(nn1)CCS2 + O  -25.8                         -24.5                                18.0
c1cc2c(nn1)CCS2 + ClCl = Clc1cnnc2c1SCC2 + Cl                      -28.7                         -28.3                                20.7
c1cc2c(nn1)CCS2 + ClCl = Clc1cc2c(nn1)CCS2 + Cl                    -29.1                         -28.6                                21.0
CC(=O)OCNCO + C = CC + O=COCNCO                                    10.0                          9.8                                  -7.2
CC(=O)OCNCO + ClCl = CC(=O)OC(Cl)NCO + Cl                          -30.1                         -29.4                                21.6
CC(=O)OCNCO = CC(=O)OCNC=O + [H][H]                                3.0                           -5.5                                 4.1
CC(=O)OCNCO + O = CC(=O)O + OCNCO                                  2.8                           1.8                                  -1.3
CC(S)N=O + C = CC + O=NCS                                          6.5                           5.7                                  -4.1
CC(S)N=O + ClCl = CC(S)(Cl)N=O + Cl                                -28.0                         -27.1                                19.9
CC(S)N=O + ClCl = O=NC(S)CCl + Cl                                  -26.2                         -25.7                                18.9